## Bond strengths of CC(C)c1coc(S)n1 (computed, gas phase, 298.15 K, from a machine-learned potential, ±2 kJ/mol)

bond: radicals formed, bond dissociation enthalpy (kJ/mol)
C-C: methyl radical ([CH3]) + C[CH]c1coc(S)n1, 325.0
C-C: isopropyl radical (C[CH]C) + Sc1n[c]co1, 459.8
C-S: CC(C)c1co[c]n1 + sulfanyl radical ([SH]), 390.5
C-H: [CH2]C(C)c1coc(S)n1 + hydrogen atom ([H]), 429.6
C-H: C[C](C)c1coc(S)n1 + hydrogen atom ([H]), 360.2
C-H: CC(C)c1[c]oc(S)n1 + hydrogen atom ([H]), 510.0
S-H: CC(C)c1coc([S])n1 + hydrogen atom ([H]), 331.7